Calculated vibrations (isolated molecules, harmonic):

CN(C)[C@@H]1N[C@@H]1C#N, C5H9N3:

Harmonic vibrations (cm^-1): 88, 110, 191, 236, 242, 252, 308, 365, 423, 486, 574, 646, 800, 830, 878, 974, 1038, 1069, 1086, 1125, 1140, 1177, 1205, 1214, 1256, 1296, 1330, 1392, 1426, 1446, 1481, 1492, 1504, 1508, 1522, 2293, 2965, 2968, 3069, 3089, 3092, 3135, 3139, 3193, 3489
Zero-point energy: 3.877 eV
Entropy at 298.15 K (vibrations below 60 cm^-1 counted as 60): 372.4 J/(mol K)
Rotational constants (GHz): 3.214, 1.666, 1.307

CN(C)[C@@H]1N[C@H]1C#N, C5H9N3:

Harmonic vibrations (cm^-1): 83, 116, 153, 243, 247, 266, 298, 354, 449, 494, 539, 578, 831, 880, 922, 965, 1041, 1069, 1072, 1110, 1127, 1164, 1189, 1234, 1258, 1282, 1336, 1343, 1441, 1447, 1486, 1494, 1504, 1511, 1523, 2290, 2956, 2959, 3047, 3085, 3092, 3133, 3142, 3200, 3514
Zero-point energy: 3.873 eV
Entropy at 298.15 K (vibrations below 60 cm^-1 counted as 60): 374.7 J/(mol K)
Rotational constants (GHz): 4.756, 1.191, 1.028

CN(C)[C@@H]1N[C@@H]1C(F)(F)F, C5H9F3N2:

Harmonic vibrations (cm^-1): 40, 81, 112, 187, 240, 249, 270, 284, 329, 381, 422, 513, 531, 551, 627, 708, 795, 846, 942, 957, 965, 1056, 1072, 1107, 1128, 1165, 1179, 1182, 1210, 1229, 1257, 1267, 1334, 1351, 1430, 1442, 1473, 1496, 1503, 1508, 1516, 1524, 2942, 2947, 3020, 3089, 3091, 3139, 3143, 3172, 3538
Zero-point energy: 4.063 eV
Entropy at 298.15 K (vibrations below 60 cm^-1 counted as 60): 410.5 J/(mol K)
Rotational constants (GHz): 2.327, 0.944, 0.834

CN(C)[C@@H]1N[C@H]1C(F)(F)F, C5H9F3N2:

Harmonic vibrations (cm^-1): 49, 92, 106, 155, 242, 244, 250, 298, 320, 400, 434, 460, 512, 562, 591, 684, 836, 859, 932, 945, 1026, 1057, 1068, 1121, 1126, 1154, 1174, 1198, 1213, 1230, 1258, 1284, 1319, 1329, 1386, 1445, 1470, 1492, 1506, 1506, 1516, 1528, 2967, 2969, 3084, 3088, 3088, 3134, 3136, 3186, 3511
Zero-point energy: 4.063 eV
Entropy at 298.15 K (vibrations below 60 cm^-1 counted as 60): 413.3 J/(mol K)
Rotational constants (GHz): 2.710, 0.754, 0.681